Calculated reaction enthalpies from bond strengths (gas phase, 298.15 K, bond dissociation enthalpies in kJ/mol, ±2 kJ/mol)

CNC(=O)CP(C)C + chlorine (ClCl) → CNC(=O)CP(C)CCl + hydrogen chloride (Cl): ΔH -116 kJ/mol
  broken: C-H in CNC(=O)CP(C)C 404, Cl-Cl in chlorine (ClCl) 242
  formed: C-Cl in CNC(=O)CP(C)CCl 331, H-Cl in hydrogen chloride (Cl) 431

CNC(=O)C[N+](=O)[O-] + methane (C) → nitromethane (C[N+](=O)[O-]) + N-methylacetamide (CNC(C)=O): ΔH 5 kJ/mol
  broken: N-C in CNC(=O)C[N+](=O)[O-] 232, C-H in methane (C) 438
  formed: N-C in nitromethane (C[N+](=O)[O-]) 253, C-H in N-methylacetamide (CNC(C)=O) 412